Conformers, computed (gas phase, atoms numbered as in the SMILES, hydrogens last, ±0.4 kJ/mol)

C#CN1C[C@H]2[C@H](C(N)=O)[C@@](C(F)F)([Si](C)(C)C)[C@@H]2[C@@]1(C)NC

| conformer | shape | ΔE (kJ/mol) |
| --- | --- | --- |
| 1 | C5-C6-C7-N8 31°; C6-C7-N8-H28 -176°; C6-C10-C11-F12 -166°; C6-C10-Si14-C15 31°; C18-C19-N21-C22 56° | 0.00 |
| 2 | C5-C6-C7-N8 162°; C6-C7-N8-H28 12°; C6-C10-C11-F12 -170°; C6-C10-Si14-C15 -87°; C18-C19-N21-C22 55° | 1.82 |
| 3 | C5-C6-C7-N8 31°; C6-C7-N8-H28 -176°; C6-C10-C11-F12 -47°; C6-C10-Si14-C15 -89°; C18-C19-N21-C22 -170° | 11.74 |

C#CN1C[C@H]2[C@H]1[C@H](CO)C[C@@H]2OC

| conformer | shape | ΔE (kJ/mol) |
| --- | --- | --- |
| 1 | C6-C7-C8-O9 63°; C7-C8-O9-H22 -64°; C10-C11-O12-C13 178° | 0.00 |
| 2 | C6-C7-C8-O9 64°; C7-C8-O9-H22 -65°; C10-C11-O12-C13 71° | 3.43 |
| 3 | C6-C7-C8-O9 -46°; C7-C8-O9-H22 67°; C10-C11-O12-C13 -180° | 6.97 |
| 4 | C6-C7-C8-O9 -175°; C7-C8-O9-H22 179°; C10-C11-O12-C13 178° | 9.94 |
| 5 | C6-C7-C8-O9 -174°; C7-C8-O9-H22 -180°; C10-C11-O12-C13 70° | 12.71 |

C#CN1C[C@H]2[C@H]1[C@@H](CO)C[C@H]2OC

| conformer | shape | ΔE (kJ/mol) |
| --- | --- | --- |
| 1 | C6-C7-C8-O9 -68°; C7-C8-O9-H22 60°; C10-C11-O12-C13 -170° | 0.00 |
| 2 | C6-C7-C8-O9 -67°; C7-C8-O9-H22 59°; C10-C11-O12-C13 -79° | 2.73 |
| 3 | C6-C7-C8-O9 174°; C7-C8-O9-H22 179°; C10-C11-O12-C13 -170° | 4.59 |
| 4 | C6-C7-C8-O9 175°; C7-C8-O9-H22 -66°; C10-C11-O12-C13 -171° | 6.43 |
| 5 | C6-C7-C8-O9 55°; C7-C8-O9-H22 -172°; C10-C11-O12-C13 -171° | 7.91 |

C#CN1C[C@H]2[C@H](CC[C@H]2OCC)[C@H]1C(F)F

| conformer | shape | ΔE (kJ/mol) |
| --- | --- | --- |
| 1 | C8-C9-O10-C11 -175°; C9-O10-C11-C12 174°; C6-C13-C14-F15 48° | 0.00 |
| 2 | C8-C9-O10-C11 -71°; C9-O10-C11-C12 -175°; C6-C13-C14-F15 48° | 1.25 |
| 3 | C8-C9-O10-C11 -170°; C9-O10-C11-C12 180°; C6-C13-C14-F15 -175° | 5.64 |
| 4 | C8-C9-O10-C11 -171°; C9-O10-C11-C12 179°; C6-C13-C14-F15 -70° | 5.76 |
| 5 | C8-C9-O10-C11 -81°; C9-O10-C11-C12 -178°; C6-C13-C14-F15 -57° | 6.48 |